# Electron affinities of radicals, computed (isolated molecules, 298.15 K, ±2 kJ/mol)

radical: anion; electron affinity (kJ/mol)
COC(=O)[CH]NC(=O)NCOC(C)=O: COC(=O)[CH-]NC(=O)NCOC(C)=O; 154
[NH]C(O)CCF: [NH-]C(O)CCF; 163
CC(=O)[CH]C=C(O)Cc1ccncc1: CC(=O)[CH-]C=C(O)Cc1ccncc1; 200
[CH2]C(=O)OCNC(=O)NCC(=O)OC: [CH2-]C(=O)OCNC(=O)NCC(=O)OC; 213
NC([O])CCF: NC([O-])CCF; 226
CC(=O)CC=C([O])Cc1ccncc1: CC(=O)CC=C([O-])Cc1ccncc1; 245
COC(=O)C[N]C(=O)NCOC(C)=O: COC(=O)C[N-]C(=O)NCOC(C)=O; 282
COC(=O)CNC(=O)[N]COC(C)=O: COC(=O)CNC(=O)[N-]COC(C)=O; 293